Bonds broken and formed, calculated (gas phase, 298.15 K, bond dissociation enthalpies in kcal/mol, ±0.5 kcal/mol):

Sc1cc(-c2ccccc2)on1 + O → Oc1cc(S)no1 + c1ccccc1
Broken: C-C in Sc1cc(-c2ccccc2)on1 126.4, O-H in O 118.6
Formed: C-O in Oc1cc(S)no1 118.9, C-H in c1ccccc1 112.6
ΔH = 245.0 - 231.5 = 13.5 kcal/mol

C=C(C)C1NC1c1ccco1 + CCl → C=C(C)C1NC1C + Clc1ccco1
Broken: C-C in C=C(C)C1NC1c1ccco1 119.5, C-Cl in CCl 83.6
Formed: C-C in C=C(C)C1NC1C 96.8, C-Cl in Clc1ccco1 101.1
ΔH = 203.1 - 197.9 = 5.2 kcal/mol

C#CCC1OC1CN + O → NO + C#CCC1OC1C
Broken: N-C in C#CCC1OC1CN 83.9, O-H in O 118.6
Formed: N-O in NO 63.6, C-H in C#CCC1OC1C 99.7
ΔH = 202.5 - 163.3 = 39.2 kcal/mol

O=CCCCl + [H][H] → CCCl + C=O
Broken: C-C in O=CCCCl 82.7, H-H in [H][H] 104.1
Formed: C-H in CCCl 101.5, C-H in C=O 88.1
ΔH = 186.8 - 189.6 = -2.8 kcal/mol